## Computed reaction energies (gas phase, 298.15 K, ±3 kJ/mol)

| reaction | type | reaction enthalpy (kJ/mol) |
| --- | --- | --- |
| O=C(Cc1ccccc1)Nc1cccc(F)c1 + nitric acid, O[N+](=O)[O-] → O=C(Cc1cccc([N+](=O)[O-])c1)Nc1cccc(F)c1 + water, O | nitration of the aromatic ring with nitric acid | -120.3 |
| O=C(Cc1ccccc1)Nc1cccc(F)c1 + chlorine, ClCl → O=C(Cc1ccccc1)Nc1cc(F)cc(Cl)c1 + hydrogen chloride, Cl | chlorination of the aromatic ring | -119.6 |
| O=C(Cc1ccccc1)Nc1cccc(F)c1 + methane, C → ethylbenzene, CCc1ccccc1 + O=CNc1cccc(F)c1 | exchange of groups with methane | 41.9 |
| O=C(Cc1ccccc1)Nc1cccc(F)c1 + methane, C → CC(=O)Nc1cccc(F)c1 + toluene, Cc1ccccc1 | exchange of groups with methane | 16.2 |
| O=C(Cc1ccccc1)Nc1cccc(F)c1 + chlorine, ClCl → O=C(Nc1cccc(F)c1)C(Cl)c1ccccc1 + hydrogen chloride, Cl | chlorination of a saturated carbon | -109.7 |
| O=C(Cc1ccccc1)Nc1cccc(F)c1 + chlorine, ClCl → O=C(Cc1ccccc1)Nc1cccc(F)c1Cl + hydrogen chloride, Cl | chlorination of the aromatic ring | -115.4 |
| O=C(Cc1ccccc1)Nc1cccc(F)c1 + water, O → Nc1cccc(F)c1 + carboxymethylbenzene, O=C(O)Cc1ccccc1 | hydrolysis of the C(=O)-N bond | 16.6 |
| O=C(Cc1ccccc1)Nc1cccc(F)c1 + nitric acid, O[N+](=O)[O-] → O=C(Cc1ccccc1[N+](=O)[O-])Nc1cccc(F)c1 + water, O | nitration of the aromatic ring with nitric acid | -123.7 |
| CS(=O)(=O)c1ccc2c(C(=O)O)c[nH]c2c1 + nitric acid, O[N+](=O)[O-] → CS(=O)(=O)c1ccc2c(C(=O)O)c[nH]c2c1[N+](=O)[O-] + water, O | nitration of the aromatic ring with nitric acid | -98.3 |
| CS(=O)(=O)c1ccc2c(C(=O)O)c[nH]c2c1 + chlorine, ClCl → CS(=O)(=O)c1ccc2c(C(=O)O)c(Cl)[nH]c2c1 + hydrogen chloride, Cl | chlorination of the aromatic ring | -104.8 |
| CS(=O)(=O)c1ccc2c(C(=O)O)c[nH]c2c1 + nitric acid, O[N+](=O)[O-] → CS(=O)(=O)c1cc2[nH]cc(C(=O)O)c2cc1[N+](=O)[O-] + water, O | nitration of the aromatic ring with nitric acid | -96.8 |
| CS(=O)(=O)c1ccc2c(C(=O)O)c[nH]c2c1 + methylamine, CN → CNC(=O)c1c[nH]c2cc(S(C)(=O)=O)ccc12 + water, O | condensation of the acid with methylamine | -19.5 |
| CS(=O)(=O)c1ccc2c(C(=O)O)c[nH]c2c1 + chlorine, ClCl → O=C(O)c1c[nH]c2cc(S(=O)(=O)CCl)ccc12 + hydrogen chloride, Cl | chlorination of a saturated carbon | -96.4 |
| CS(=O)(=O)c1ccc2c(C(=O)O)c[nH]c2c1 → CS(=O)(=O)c1ccc2cc[nH]c2c1 + carbon dioxide, O=C=O | loss of carbon dioxide | -8.6 |
| CS(=O)(=O)c1ccc2c(C(=O)O)c[nH]c2c1 + methane, C → Cc1c[nH]c2cc(S(C)(=O)=O)ccc12 + formic acid, O=CO | exchange of groups with methane | 48.5 |
| CS(=O)(=O)c1ccc2c(C(=O)O)c[nH]c2c1 + chlorine, ClCl → CS(=O)(=O)c1ccc2c(C(=O)O)c[nH]c2c1Cl + hydrogen chloride, Cl | chlorination of the aromatic ring | -108.1 |
| Fc1ccc2cc[nH]c2c1 + chlorine, ClCl → Fc1cc(Cl)c2cc[nH]c2c1 + hydrogen chloride, Cl | chlorination of the aromatic ring | -123.4 |
| Fc1ccc2cc[nH]c2c1 + nitric acid, O[N+](=O)[O-] → O=[N+]([O-])c1c(F)ccc2cc[nH]c12 + water, O | nitration of the aromatic ring with nitric acid | -112.5 |
| Fc1ccc2cc[nH]c2c1 + chlorine, ClCl → Fc1cc2[nH]ccc2cc1Cl + hydrogen chloride, Cl | chlorination of the aromatic ring | -111.0 |
| Fc1ccc2cc[nH]c2c1 + nitric acid, O[N+](=O)[O-] → O=[N+]([O-])c1c[nH]c2cc(F)ccc12 + water, O | nitration of the aromatic ring with nitric acid | -127.4 |
| CCC(O)C(O)Cc1ccc(C)cc1 + methane, C → CCC(O)C(C)O + Cc1ccc(C)cc1 | exchange of groups with methane | 17.8 |
| CCC(O)C(O)Cc1ccc(C)cc1 → CCC(=O)C(O)Cc1ccc(C)cc1 + hydrogen, [H][H] | loss of hydrogen from the alcohol | 61.9 |
| CCC(O)C(O)Cc1ccc(C)cc1 + chlorine, ClCl → CCC(O)C(O)Cc1ccc(C)cc1Cl + hydrogen chloride, Cl | chlorination of the aromatic ring | -123.2 |
| CCC(O)C(O)Cc1ccc(C)cc1 + methane, C → ethane, CC + Cc1ccc(CC(O)C(C)O)cc1 | exchange of groups with methane | 10.0 |
| CCC(O)C(O)Cc1ccc(C)cc1 + nitric acid, O[N+](=O)[O-] → CCC(O)C(O)Cc1ccc(C)c([N+](=O)[O-])c1 + water, O | nitration of the aromatic ring with nitric acid | -116.2 |
| CCC(O)C(O)Cc1ccc(C)cc1 + chlorine, ClCl → CCC(O)C(O)Cc1ccc(CCl)cc1 + hydrogen chloride, Cl | chlorination of a saturated carbon | -113.1 |
| CCC(O)C(O)Cc1ccc(C)cc1 → CC=CC(O)Cc1ccc(C)cc1 + water, O | loss of water | 50.7 |
| CCC(O)C(O)Cc1ccc(C)cc1 + chlorine, ClCl → CCC(O)C(O)Cc1ccc(C)c(Cl)c1 + hydrogen chloride, Cl | chlorination of the aromatic ring | -125.4 |
| NNC1CCCCN1 + chlorine, ClCl → NNC1CCC(Cl)CN1 + hydrogen chloride, Cl | chlorination of a saturated carbon | -134.3 |
| NNC1CCCCN1 + chlorine, ClCl → NNC1NCCCC1Cl + hydrogen chloride, Cl | chlorination of a saturated carbon | -135.0 |
| CC(C)CC(=O)OO[N+](=O)[O-] + chlorine, ClCl → CC(C)C(Cl)C(=O)OO[N+](=O)[O-] + hydrogen chloride, Cl | chlorination of a saturated carbon | -103.9 |
| CC(C)CC(=O)OO[N+](=O)[O-] + chlorine, ClCl → CC(CCl)CC(=O)OO[N+](=O)[O-] + hydrogen chloride, Cl | chlorination of a saturated carbon | -118.8 |
| CC(C)CC(=O)OO[N+](=O)[O-] + methane, C → peroxyacetyl nitrate, CC(=O)OO[N+](=O)[O-] + isobutane, CC(C)C | exchange of groups with methane | 13.5 |
| C#CCNC(=O)C(S)CC(N)=O + water, O → C#CCNC(=O)C(S)CC(=O)O + ammonia, N | hydrolysis of the C(=O)-N bond | 7.6 |
| C#CCNC(=O)C(S)CC(N)=O + chlorine, ClCl → C#CCNC(=O)C(S)C(Cl)C(N)=O + hydrogen chloride, Cl | chlorination of a saturated carbon | -110.6 |
| C#CCNC(=O)C(S)CC(N)=O + hydrogen, [H][H] → C=CCNC(=O)C(S)CC(N)=O | hydrogenation of the C#C bond to C=C | -174.5 |
| C#CCNC(=O)C(S)CC(N)=O + methane, C → acetylene, C#C + CCNC(=O)C(S)CC(N)=O | exchange of groups with methane | 18.0 |
| C#CCNC(=O)C(S)CC(N)=O + methane, C → C#CCNC(=O)C(C)S + acetamide, CC(N)=O | exchange of groups with methane | 23.5 |
| C#CCNC(=O)C(S)CC(N)=O + water, O → aminomethylacetylene, C#CCN + NC(=O)CC(S)C(=O)O | hydrolysis of the C(=O)-N bond | 34.0 |
| C#CCNC(=O)C(S)CC(N)=O + chlorine, ClCl → C#CCNC(=O)C(S)(Cl)CC(N)=O + hydrogen chloride, Cl | chlorination of a saturated carbon | -102.0 |
| Cc1ccnc(C)c1C + chlorine, ClCl → Cc1ncc(Cl)c(C)c1C + hydrogen chloride, Cl | chlorination of the aromatic ring | -120.0 |
| Cc1ccnc(C)c1C + chlorine, ClCl → Cc1nccc(CCl)c1C + hydrogen chloride, Cl | chlorination of a saturated carbon | -111.5 |
| Cc1ccnc(C)c1C + nitric acid, O[N+](=O)[O-] → Cc1ncc([N+](=O)[O-])c(C)c1C + water, O | nitration of the aromatic ring with nitric acid | -112.1 |
| Cc1ccnc(C)c1C + nitric acid, O[N+](=O)[O-] → Cc1cc([N+](=O)[O-])nc(C)c1C + water, O | nitration of the aromatic ring with nitric acid | -127.1 |
| Cc1ccnc(C)c1C + chlorine, ClCl → Cc1ccnc(C)c1CCl + hydrogen chloride, Cl | chlorination of a saturated carbon | -116.3 |
| Cc1ccnc(C)c1C + chlorine, ClCl → Cc1cc(Cl)nc(C)c1C + hydrogen chloride, Cl | chlorination of the aromatic ring | -131.4 |